Electron affinities of radicals (calculated, gas phase, 298.15 K, ±0.5 kcal/mol)

| radical | anion | electron affinity (kcal/mol) |
| --- | --- | --- |
| [C]#CCCCC(C)(C)C | [C-]#CCCCC(C)(C)C | 67.1 |
| [NH]C(=O)C1CCCNC1 | [NH-]C(=O)C1CCCNC1 | 69.8 |
| NC(=O)[C]1CCCNC1 | NC(=O)[C-]1CCCNC1 | 34.1 |
| NC(=O)C1CCC[N]C1 | NC(=O)C1CCC[N-]C1 | 30.0 |
| COc1ccc([NH])nc1 | COc1ccc([NH-])nc1 | 39.6 |
| [CH2]S(=O)Cc1ccco1 | [CH2-]S(=O)Cc1ccco1 | 43.7 |
| CS(=O)[CH]c1ccco1 | CS(=O)[CH-]c1ccco1 | 38.9 |
| [C]#CCC(=C)C | [C-]#CCC(=C)C | 68.3 |
| [C]#CCC=CC(=C)OC | [C-]#CCC=CC(=C)OC | 69.4 |
| C[N]c1cnsn1 | C[N-]c1cnsn1 | 49.8 |